# Bond dissociation enthalpies, calculated (isolated molecules, 298.15 K, some bonds left out, from a machine-learned potential, ±0.02 eV)

## CC(N=O)C(=O)O

| bond | radicals formed | bond dissociation enthalpy (eV) |
| --- | --- | --- |
| C-C | [CH3] (methyl radical) + O=N[CH]C(=O)O | 2.538 |
| C-N | C[CH]C(=O)O + [N]=O | 1.281 |
| C-C | C[CH]N=O + O=[C]O | 2.506 |
| C-O | CC([C]=O)N=O + [OH] (hydroxyl radical) | 4.590 |
| C-H | C[C](N=O)C(=O)O + [H] (hydrogen atom) | 2.814 |
| O-H | CC(N=O)C([O])=O + [H] (hydrogen atom) | 4.808 |

## C(=Nc1ccc2ccnnc2n1)C1CCCC1

| bond | radicals formed | bond dissociation enthalpy (eV) |
| --- | --- | --- |
| C-N | [N]=CC1CCCC1 + [c]1ccc2ccnnc2n1 | 3.908 |
| C-C | [CH]=Nc1ccc2ccnnc2n1 + [CH]1CCCC1 | 3.996 |
| C-H | [C](=Nc1ccc2ccnnc2n1)C1CCCC1 + [H] (hydrogen atom) | 4.352 |
| C-H | [c]1cc2ccnnc2nc1N=CC1CCCC1 + [H] (hydrogen atom) | 4.971 |
| C-H | [c]1cc(N=CC2CCCC2)nc2nnccc12 + [H] (hydrogen atom) | 4.888 |
| C-H | [c]1cnnc2nc(N=CC3CCCC3)ccc12 + [H] (hydrogen atom) | 4.797 |
| C-H | [c]1cc2ccc(N=CC3CCCC3)nc2nn1 + [H] (hydrogen atom) | 4.797 |
| C-H | C(=Nc1ccc2ccnnc2n1)[C]1CCCC1 + [H] (hydrogen atom) | 3.456 |
| C-H | [CH]1CCCC1C=Nc1ccc2ccnnc2n1 + [H] (hydrogen atom) | 4.191 |
| C-H | [CH]1CCC(C=Nc2ccc3ccnnc3n2)C1 + [H] (hydrogen atom) | 4.177 |

## CC=COC(C)=O

| bond | radicals formed | bond dissociation enthalpy (eV) |
| --- | --- | --- |
| C-C | [CH3] (methyl radical) + [CH]=COC(C)=O | 4.520 |
| C-O | [CH]=CC + CC([O])=O | 4.356 |
| C-O | CC=C[O] + C[C]=O (acetyl radical) | 3.165 |
| C-C | CC=CO[C]=O + [CH3] (methyl radical) | 4.089 |
| C-H | [CH2]C=COC(C)=O + [H] (hydrogen atom) | 3.746 |
| C-H | C[C]=COC(C)=O + [H] (hydrogen atom) | 4.815 |
| C-H | CC=[C]OC(C)=O + [H] (hydrogen atom) | 4.961 |
| C-H | [CH2]C(=O)OC=CC + [H] (hydrogen atom) | 4.262 |

## O=C(Cl)C(=O)c1ccccc1

| bond | radicals formed | bond dissociation enthalpy (eV) |
| --- | --- | --- |
| C-Cl | O=[C]C(=O)c1ccccc1 + [Cl] (chlorine atom) | 3.392 |
| C-C | O=[C]Cl + O=[C]c1ccccc1 | 3.104 |
| C-C | O=[C]C(=O)Cl + [c]1ccccc1 (phenyl radical) | 4.253 |
| C-H | O=C(Cl)C(=O)c1[c]cccc1 + [H] (hydrogen atom) | 4.895 |
| C-H | O=C(Cl)C(=O)c1c[c]ccc1 + [H] (hydrogen atom) | 4.909 |
| C-H | O=C(Cl)C(=O)c1cc[c]cc1 + [H] (hydrogen atom) | 4.901 |